Computed heats of reaction (gas phase, 298.15 K, machine-learned potential, ±2 kJ/mol)

reaction	ΔH (kJ/mol)	Gibbs energy of reaction (kJ/mol)	log10 K
C=CC=CC=CN + bromine, BrBr = C=CC=CC(Br)C(N)Br	-99.4	-51.8	9.1
C=CC=CC=CN + water, O = C=CC=CC(O)CN	-3.0	45.2	-7.9
C=CC=CC=CN + hydrogen chloride, Cl = C=CC=CC(Cl)CN	-24.1	19.5	-3.4
C=CC=CC=CN + hydrogen bromide, Br = CC(Br)C=CC=CN	-63.4	-20.0	3.5